Conformers, computed (isolated molecules, atoms numbered as in the SMILES, hydrogens last, machine-learned potential, ±0.4 kJ/mol):

**CP(C)C1=C[C@H]([SiH3])C1**

| conformer | shape | energy above the lowest (kJ/mol) |
| --- | --- | --- |
| 1 | C1-P2-C4-C5 -17° | 0.0 |
| 2 | C1-P2-C4-C5 118° | 0.1 |
| 3 | C1-P2-C4-C5 -129° | 0.4 |

**O=C1C=CC(=O)C(O)=C1**

| conformer | shape | energy above the lowest (kJ/mol) |
| --- | --- | --- |
| 1 | C5-C7-O8-H12 0°; hydrogen bond O8-H···O6 2.03 Å | 0.0 |
| 2 | C5-C7-O8-H12 180° | 26.4 |

**N#CC/C=N\C(=O)CCO**

| conformer | shape | energy above the lowest (kJ/mol) |
| --- | --- | --- |
| 1 | C2-C3-C4-N5 -120°; C4-N5-C6-O7 -70°; N5-C6-C8-C9 -47°; C6-C8-C9-O10 -55°; C8-C9-O10-H18 172° | 0.0 |
| 2 | C2-C3-C4-N5 -150°; C4-N5-C6-O7 -72°; N5-C6-C8-C9 -177°; C6-C8-C9-O10 60°; C8-C9-O10-H18 -74°; hydrogen bond O10-H···O7 2.24 Å | 3.2 |
| 3 | C2-C3-C4-N5 156°; C4-N5-C6-O7 74°; N5-C6-C8-C9 139°; C6-C8-C9-O10 -65°; C8-C9-O10-H18 175° | 3.7 |

**C=C[C@H](OC(=O)C[Si](C)(C)C)C(=O)O**

| conformer | shape | energy above the lowest (kJ/mol) |
| --- | --- | --- |
| 1 | C1-C2-C3-O4 5°; C2-C3-O4-C5 172°; C3-O4-C5-O6 -3°; O4-C5-C7-Si8 -83°; C5-C7-Si8-C9 -174° | 0.0 |
| 2 | C1-C2-C3-O4 -132°; C2-C3-O4-C5 178°; C3-O4-C5-O6 -3°; O4-C5-C7-Si8 -85°; C5-C7-Si8-C9 -173° | 1.3 |
| 3 | C1-C2-C3-O4 -130°; C2-C3-O4-C5 178°; C3-O4-C5-O6 1°; O4-C5-C7-Si8 -86°; C5-C7-Si8-C9 66° | 7.9 |
| 4 | C1-C2-C3-O4 -9°; C2-C3-O4-C5 154°; C3-O4-C5-O6 6°; O4-C5-C7-Si8 -89°; C5-C7-Si8-C9 178°; hydrogen bond O14-H···O6 1.79 Å | 12.7 |
| 5 | C1-C2-C3-O4 -10°; C2-C3-O4-C5 -76°; C3-O4-C5-O6 2°; O4-C5-C7-Si8 88°; C5-C7-Si8-C9 -66° | 14.1 |

**C#Cc1ccc(O)c(S(N)(=O)=O)c1Cc1cnsn1**

| conformer | shape | energy above the lowest (kJ/mol) |
| --- | --- | --- |
| 1 | C5-C6-O7-H23 172°; C6-C8-S9-N10 -95°; C8-S9-N10-H24 70°; C8-C13-C14-C15 -98°; C13-C14-C15-C16 -116°; hydrogen bond O7-H···O11 1.68 Å; hydrogen bond N10-H···N19 2.01 Å | 0.0 |
| 2 | C5-C6-O7-H23 171°; C6-C8-S9-N10 -86°; C8-S9-N10-H24 -72°; C8-C13-C14-C15 -95°; C13-C14-C15-C16 -117°; hydrogen bond O7-H···O11 1.71 Å; hydrogen bond N10-H···N19 2.06 Å | 6.0 |
| 3 | C5-C6-O7-H23 177°; C6-C8-S9-N10 -110°; C8-S9-N10-H24 -95°; C8-C13-C14-C15 -90°; C13-C14-C15-C16 -61°; hydrogen bond O7-H···O11 1.68 Å; hydrogen bond N10-H···N19 2.13 Å | 8.9 |
| 4 | C5-C6-O7-H23 177°; C6-C8-S9-N10 -111°; C8-S9-N10-H24 83°; C8-C13-C14-C15 87°; C13-C14-C15-C16 -161°; hydrogen bond O7-H···O11 1.69 Å | 19.8 |

**CCOc1ccc(Cl)c(S[C@H](C)NC(F)F)c1[N+](=O)[O-]**

| conformer | shape | energy above the lowest (kJ/mol) |
| --- | --- | --- |
| 1 | C1-C2-O3-C4 74°; C2-O3-C4-C5 10°; C7-C9-S10-C11 -101°; C9-S10-C11-C12 166°; S10-C11-N13-C14 -98° | 0.0 |
| 2 | C1-C2-O3-C4 179°; C2-O3-C4-C5 0°; C7-C9-S10-C11 -72°; C9-S10-C11-C12 -79°; S10-C11-N13-C14 -67° | 0.7 |
| 3 | C1-C2-O3-C4 180°; C2-O3-C4-C5 0°; C7-C9-S10-C11 -99°; C9-S10-C11-C12 -170°; S10-C11-N13-C14 73° | 1.0 |
| 4 | C1-C2-O3-C4 -68°; C2-O3-C4-C5 -55°; C7-C9-S10-C11 73°; C9-S10-C11-C12 169°; S10-C11-N13-C14 -155° | 2.4 |
| 5 | C1-C2-O3-C4 -177°; C2-O3-C4-C5 -77°; C7-C9-S10-C11 -96°; C9-S10-C11-C12 175°; S10-C11-N13-C14 -151° | 3.4 |